Conformers (computed, isolated molecules, atoms numbered as in the SMILES, hydrogens last, machine-learned potential, ±0.004 eV)

CP(C)C=C=Cc1ccc(Cl)cc1

conformer: shape | energy above the lowest (eV)
- 1: C1-P2-C4-C5 -115°; C5-C6-C7-C8 -1° | 0.000
- 2: C1-P2-C4-C5 10°; C5-C6-C7-C8 179° | 0.000
- 3: C1-P2-C4-C5 6°; C5-C6-C7-C8 -2° | 0.001
- 4: C1-P2-C4-C5 -127°; C5-C6-C7-C8 -179° | 0.045

CP(C)C=C=Cc1ccccc1

- 1: C1-P2-C4-C5 113°; C5-C6-C7-C8 -178° | 0.000
- 2: C1-P2-C4-C5 111°; C5-C6-C7-C8 180° | 0.001
- 3: C1-P2-C4-C5 -134°; C5-C6-C7-C8 -1° | 0.045
- 4: C1-P2-C4-C5 -43°; C5-C6-C7-C8 178° | 0.050

CP(C)C=C=Cc1ccco1

- 1: C1-P2-C4-C5 13°; C5-C6-C7-C8 -179° | 0.000
- 2: C1-P2-C4-C5 -111°; C5-C6-C7-C8 3° | 0.023